## Proton affinities of COc1ccnc(S)n1 (calculated, gas phase, 298.15 K, from a machine-learned potential, ±0.5 kcal/mol)

ion formed,atom,proton affinity (kcal/mol)
COc1cc[nH+]c(S)n1,N,221.1
COc1ccnc(S)[nH+]1,N,214.5
COc1ccnc([SH2+])n1,S,185.9
C[OH+]c1ccnc(S)n1,O,177.1